Calculated geometry and vibrations (isolated molecules, Å, at the energy minimum)

C[Si](C)(C)c1cc2c(N)n[nH]c2cc1C=O, C11H15N3OSi:

Harmonic vibrations (cm^-1): 40, 57, 104, 121, 130, 134, 139, 157, 162, 203, 225, 231, 236, 242, 246, 262, 274, 321, 351, 357, 385, 425, 437, 519, 619, 640, 651, 666, 669, 688, 689, 708, 723, 750, 781, 784, 787, 808, 850, 867, 867, 872, 872, 923, 1019, 1035, 1072, 1160, 1173, 1187, 1276, 1284, 1285, 1292, 1314, 1324, 1377, 1431, 1456, 1464, 1468, 1468, 1478, 1479, 1482, 1486, 1497, 1573, 1613, 1655, 1662, 1752, 2928, 3022, 3028, 3029, 3099, 3100, 3102, 3108, 3148, 3149, 3175, 3190, 3554, 3657, 3709
Zero-point energy: 644.4 kJ/mol
Entropy at 298.15 K (vibrations below 60 cm^-1 counted as 60): 550.4 J/(mol K)
Rotational constants (GHz): 0.840, 0.319, 0.250

31
C[Si](C)(C)c1cc2c(N)n[nH]c2cc1C=O
C 2.3702 1.3322 -0.4037
H 3.0468 -2.5039 -1.3070
C -0.1864 0.2571 0.1425
C 1.4126 2.1561 0.1914
O -1.9278 2.2512 1.4024
H -2.4163 0.2703 2.7404
C -1.7359 -2.3123 -0.1910
N 3.4667 -1.7635 -1.8457
H -0.4021 3.5520 1.2665
C -2.2818 -0.6972 2.2645
H -3.4867 1.2435 -0.1866
Si -1.8754 -0.5513 0.4480
C 0.1652 1.6102 0.4544
N 3.6489 1.5421 -0.7958
C 0.7959 -0.5264 -0.4491
H -0.9814 -2.8946 0.3402
C 3.2731 -0.5046 -1.2987
H 0.5842 -1.5527 -0.7172
H 1.6207 3.1884 0.4436
C -0.7934 2.5344 1.0864
C 2.0689 -0.0012 -0.7180
H -4.1325 -0.3709 -0.5030
H 4.4389 -1.9532 -2.0320
H -2.6960 -2.8094 -0.0366
H 4.2013 2.3734 -0.7271
H -1.5159 -2.3568 -1.2587
H -1.4899 -1.2374 2.7864
N 4.2104 0.4195 -1.3345
H -3.2038 -1.2702 2.3849
H -2.9429 0.3253 -1.5979
C -3.2354 0.2501 -0.5491

c1ncc2c(n1)CNCCC[C@@H]2CO[C@@]12CCCCC[C@H]1CCC2, C20H31N3O:

Harmonic vibrations (cm^-1): 12, 34, 41, 63, 79, 98, 122, 131, 133, 163, 180, 187, 214, 245, 259, 283, 292, 301, 312, 319, 336, 353, 372, 398, 427, 434, 456, 477, 501, 508, 535, 547, 557, 611, 612, 625, 696, 722, 734, 761, 763, 772, 783, 807, 832, 846, 866, 886, 888, 896, 923, 928, 939, 941, 958, 973, 1002, 1004, 1005, 1019, 1026, 1038, 1046, 1048, 1082, 1091, 1093, 1104, 1115, 1117, 1135, 1138, 1143, 1171, 1177, 1179, 1194, 1194, 1209, 1221, 1231, 1238, 1243, 1255, 1264, 1268, 1281, 1288, 1291, 1293, 1310, 1316, 1323, 1327, 1330, 1334, 1340, 1359, 1368, 1370, 1382, 1386, 1389, 1392, 1399, 1405, 1408, 1414, 1417, 1428, 1444, 1466, 1480, 1483, 1484, 1490, 1492, 1493, 1494, 1497, 1501, 1503, 1510, 1511, 1522, 1540, 1596, 1624, 2947, 2963, 2993, 2996, 3009, 3010, 3018, 3023, 3027, 3032, 3035, 3039, 3048, 3051, 3051, 3055, 3058, 3063, 3066, 3070, 3070, 3076, 3083, 3083, 3088, 3097, 3115, 3120, 3185, 3199, 3560
Zero-point energy: 1298.5 kJ/mol
Entropy at 298.15 K (vibrations below 60 cm^-1 counted as 60): 626.1 J/(mol K)
Rotational constants (GHz): 0.362, 0.180, 0.150

55
c1ncc2c(n1)CNCCC[C@@H]2CO[C@@]12CCCCC[C@H]1CCC2
C -1.4138 0.3738 1.5232
C 1.1202 -2.5235 -1.9623
C -1.7532 -0.2844 2.7123
C -0.3473 2.3965 3.4361
H -1.4662 -2.0518 -1.4492
H -2.4672 -0.6639 -3.9058
N 0.4406 0.0995 3.9189
H -0.2498 3.4179 3.8085
H 1.7430 0.3266 -3.7832
H 2.9015 -2.1146 -3.1217
C 2.9113 0.3352 -1.9632
C -2.4337 0.4308 0.5730
C -0.0672 1.0114 1.2565
H -1.5842 -2.7094 -3.0780
C 0.4554 1.4903 4.3577
H 3.7377 0.4453 -2.6696
C 1.6143 0.6197 -2.7390
H -0.5104 1.9212 -0.6620
H -2.2611 0.9171 -0.3766
H -1.4784 -0.2092 4.7959
H 3.1567 -3.1093 -1.7056
C 0.2075 1.2180 -0.2237
H 4.1003 -1.1251 -0.9788
H 2.4786 -1.0038 -0.3303
H 1.1987 1.6717 -0.3277
H 0.9117 -3.5174 -2.3669
H 1.1294 2.6757 1.8987
C 0.2159 -1.5377 -2.6796
N -3.6472 -0.0955 0.7322
H 0.0597 1.5997 5.3784
H -1.4089 2.1514 3.5135
C -0.8747 -0.5114 3.9281
H 3.0634 1.1146 -1.2140
C 3.0506 -1.0158 -1.2596
C 2.6147 -2.2353 -2.0716
N -2.9702 -0.8215 2.8881
C -1.2732 -1.8386 -2.5013
H -0.5057 3.1098 1.4296
H 1.0549 -0.4418 4.5083
H -0.7514 -1.5923 4.0071
C 0.0833 2.3650 1.9740
H -4.8176 -1.1524 2.0568
H 0.8432 -2.5508 -0.9056
C -3.8445 -0.7063 1.8986
C 0.3245 -0.0581 -2.2782
H -0.6339 0.7562 -4.0127
H -1.2144 1.4829 -2.5340
O 0.1571 -0.0393 -0.8564
H 0.6956 0.3368 1.6346
H 1.4965 1.8186 4.3709
C -0.9067 0.5368 -2.9789
C -2.0003 -0.5499 -2.9284
H 1.4580 1.7021 -2.7592
H 0.4510 -1.5656 -3.7508
H -2.7941 -0.2997 -2.2269

c1ncc2c(n1)CNCCC[C@@H]2CO[C@]12CCCCC[C@H]1CCC2, C20H31N3O:

Harmonic vibrations (cm^-1): 11, 30, 39, 45, 85, 97, 105, 150, 154, 176, 204, 218, 232, 241, 267, 268, 289, 308, 319, 336, 341, 372, 399, 411, 423, 444, 465, 468, 505, 512, 518, 524, 566, 584, 610, 619, 633, 702, 729, 750, 793, 814, 820, 832, 858, 861, 865, 876, 884, 896, 926, 939, 945, 957, 968, 976, 987, 999, 1004, 1007, 1026, 1029, 1034, 1051, 1061, 1079, 1087, 1106, 1114, 1120, 1123, 1132, 1147, 1157, 1164, 1170, 1189, 1196, 1199, 1214, 1217, 1235, 1240, 1249, 1257, 1267, 1277, 1282, 1288, 1300, 1311, 1320, 1322, 1326, 1334, 1337, 1346, 1352, 1354, 1375, 1376, 1385, 1386, 1388, 1396, 1400, 1402, 1403, 1418, 1424, 1440, 1479, 1481, 1486, 1488, 1488, 1490, 1492, 1493, 1497, 1500, 1505, 1507, 1511, 1515, 1534, 1604, 1627, 2937, 2974, 2993, 3008, 3011, 3014, 3017, 3022, 3025, 3030, 3032, 3035, 3045, 3046, 3052, 3054, 3058, 3063, 3066, 3069, 3076, 3079, 3083, 3095, 3096, 3100, 3108, 3116, 3170, 3187, 3553
Zero-point energy: 1298.4 kJ/mol
Entropy at 298.15 K (vibrations below 60 cm^-1 counted as 60): 621.3 J/(mol K)
Rotational constants (GHz): 0.381, 0.158, 0.139

55
c1ncc2c(n1)CNCCC[C@@H]2CO[C@]12CCCCC[C@H]1CCC2
N -1.1750 -2.2748 -3.2477
H -3.2210 -2.4242 -3.3525
H -3.1144 2.7879 2.7676
H -4.1241 1.7448 1.7861
H 2.4737 -3.5976 -3.7370
H 1.6949 -1.2640 -0.7137
H 1.4879 -0.5886 1.5948
H 1.8758 -1.3509 -2.7130
H 1.0287 4.0125 -1.0706
H -3.5990 3.7718 0.5786
C 0.5896 -0.6859 0.9764
C -2.3805 -2.2744 -2.6878
H 3.1880 -2.9264 -1.4118
H -2.5097 0.3845 2.9189
H -2.1236 0.3663 1.2078
C -1.6095 -1.9137 -0.6043
H -1.8303 -1.7767 0.4471
H 2.1920 1.2799 1.9874
C 1.5972 2.1178 1.6256
C -0.2801 2.8244 0.2335
H 0.5979 -3.3664 1.1834
C 0.8733 -1.6855 -0.1333
H 2.3723 2.0573 -0.3809
H -0.2132 -1.0478 1.6295
C 2.1555 2.8028 0.3856
C 0.1779 1.7042 1.2133
C -0.2972 -1.8764 -1.0630
H -0.7457 2.3690 3.0190
H 1.9968 -4.9807 -0.0294
H -0.2209 0.7110 3.0529
H -0.5638 2.3047 -0.6837
H 0.6426 -4.4535 -0.9996
N 1.8310 -3.4713 -2.9689
H 1.5242 2.8422 2.4418
H 3.1767 -4.6074 -1.9240
C 1.3419 -3.0174 0.4614
C -1.4577 3.6970 0.6555
H -1.2639 4.1453 1.6358
H -1.4919 4.5319 -0.0493
H 0.9490 4.5665 0.5971
C -0.1283 -2.0875 -2.4338
H 1.0537 -1.9654 -4.1549
N -2.6634 -2.1131 -1.3963
O 0.2405 0.5361 0.3687
C -2.8217 3.0083 0.6530
H 2.2626 -2.8336 1.0224
C 1.5860 -4.1230 -0.5637
C 2.5304 -3.7553 -1.7176
C 0.9781 3.6749 -0.0363
H 3.0650 3.3696 0.5783
C 1.2253 -2.1477 -3.0969
C -2.1388 1.0007 2.0974
C -3.1144 2.1505 1.8773
H -2.9051 2.3930 -0.2481
C -0.7151 1.4543 2.4220

CC(C)(C)[C@@H]1CNC[C@@H](C(F)F)C1, C10H19F2N:

Harmonic vibrations (cm^-1): 22, 61, 83, 126, 173, 219, 231, 248, 258, 273, 300, 315, 333, 344, 385, 401, 439, 452, 487, 499, 533, 630, 744, 784, 803, 858, 886, 910, 931, 942, 949, 949, 957, 980, 1016, 1044, 1060, 1063, 1100, 1134, 1150, 1163, 1187, 1214, 1224, 1256, 1282, 1287, 1296, 1337, 1354, 1360, 1376, 1389, 1393, 1403, 1404, 1410, 1421, 1431, 1436, 1486, 1487, 1490, 1492, 1498, 1503, 1511, 1516, 1519, 1528, 3018, 3023, 3026, 3028, 3030, 3033, 3034, 3044, 3075, 3082, 3097, 3099, 3101, 3103, 3107, 3115, 3117, 3119, 3530
Zero-point energy: 750.7 kJ/mol
Entropy at 298.15 K (vibrations below 60 cm^-1 counted as 60): 477.0 J/(mol K)
Rotational constants (GHz): 1.172, 0.548, 0.468

32
CC(C)(C)[C@@H]1CNC[C@@H](C(F)F)C1
C -0.3054 -0.0755 0.1167
H -0.0647 -2.2863 1.6687
H 2.6638 1.7189 -0.1227
H -0.5594 0.0582 1.1735
H -0.3732 -3.5264 0.4497
H -0.8403 0.9121 -1.7323
H -1.0881 -1.1974 -2.3826
C 1.2023 0.1528 -0.0396
H -2.1279 0.9136 -0.5375
H 1.7695 -0.5319 0.5883
H 1.0844 -2.5482 0.3532
H -2.8631 -1.0765 -0.5842
H -2.5286 -2.7268 -0.0800
H 0.9593 2.5710 -1.5121
H 2.1752 2.8951 1.9150
C -1.0516 1.0127 -0.6638
H -2.4491 -1.4166 1.0999
H 0.5362 -1.7776 -1.9976
C -0.5160 -1.8493 -1.7229
C 1.7746 1.8972 1.7322
H 0.9701 3.6206 -0.1062
H -0.9411 2.5220 0.6867
C 0.0256 -2.5234 0.6071
F 0.5765 1.8226 2.3866
C -2.2351 -1.6861 0.0640
F 2.5996 1.0039 2.3430
C 1.6467 1.5891 0.2603
H 1.4837 -0.0579 -1.0747
C -0.7460 -1.5155 -0.2479
N -0.6840 2.3727 -0.2805
C 0.7405 2.6073 -0.4423
H -0.8346 -2.8745 -1.9180

CC(=O)CS(=O)(=O)[C@@H]1CO1, C5H8O4S:

Harmonic vibrations (cm^-1): 53, 59, 96, 135, 168, 178, 225, 273, 338, 375, 402, 474, 511, 533, 616, 689, 790, 820, 855, 891, 921, 990, 1022, 1043, 1093, 1130, 1158, 1173, 1188, 1224, 1262, 1280, 1369, 1389, 1399, 1444, 1475, 1485, 1515, 1775, 3043, 3079, 3115, 3134, 3152, 3170, 3185, 3243
Zero-point energy: 352.5 kJ/mol
Entropy at 298.15 K (vibrations below 60 cm^-1 counted as 60): 427.3 J/(mol K)
Rotational constants (GHz): 1.980, 0.935, 0.763

18
CC(=O)CS(=O)(=O)[C@@H]1CO1
H 3.0147 0.0587 1.9826
H 0.3566 1.1225 -1.5935
C 1.4465 -0.5929 0.6967
O -0.6173 1.4683 0.9997
O -0.9739 -0.3654 -2.3588
H 1.9390 -1.1798 2.6844
C -0.6165 0.6666 -1.4672
C -0.0051 -1.0456 0.6248
H -0.3911 -1.4151 1.5739
S -1.0492 0.3410 0.2255
H -2.7316 0.7839 -2.0418
O 2.0828 -0.4646 -0.3241
H -0.1474 -1.7829 -0.1630
O -2.4064 -0.1061 0.2735
C 1.9896 -0.2881 2.0587
H 1.3626 0.4754 2.5209
H -1.5356 1.4654 -3.2839
C -1.7178 0.8588 -2.4082